Conformers, computed (gas phase, atoms numbered as in the SMILES, hydrogens last, from a machine-learned potential, ±0.1 kcal/mol)

C=C[C@H](C#CC)OC/C=C\C(=C)C

{"conformer": "1", "shape": "C1-C2-C3-C4 124°; C2-C3-O7-C8 -172°; C3-O7-C8-C9 70°; O7-C8-C9-C10 -131°; C9-C10-C11-C12 180°", "energy_above_the_lowest_kcal_per_mol": 0.00}
{"conformer": "2", "shape": "C1-C2-C3-C4 -6°; C2-C3-O7-C8 -169°; C3-O7-C8-C9 178°; O7-C8-C9-C10 98°; C9-C10-C11-C12 -43°", "energy_above_the_lowest_kcal_per_mol": 0.03}
{"conformer": "3", "shape": "C1-C2-C3-C4 -6°; C2-C3-O7-C8 -169°; C3-O7-C8-C9 -178°; O7-C8-C9-C10 -145°; C9-C10-C11-C12 -40°", "energy_above_the_lowest_kcal_per_mol": 0.18}
{"conformer": "4", "shape": "C1-C2-C3-C4 -2°; C2-C3-O7-C8 67°; C3-O7-C8-C9 -178°; O7-C8-C9-C10 -98°; C9-C10-C11-C12 43°", "energy_above_the_lowest_kcal_per_mol": 0.32}
{"conformer": "5", "shape": "C1-C2-C3-C4 -116°; C2-C3-O7-C8 -173°; C3-O7-C8-C9 -178°; O7-C8-C9-C10 -144°; C9-C10-C11-C12 -40°", "energy_above_the_lowest_kcal_per_mol": 0.54}

CCc1ccccc1CC1CCCC1

{"conformer": "1", "shape": "C1-C2-C3-C4 -89°; C7-C8-C9-C10 -94°; C8-C9-C10-C11 -176°", "energy_above_the_lowest_kcal_per_mol": 0.00}
{"conformer": "2", "shape": "C1-C2-C3-C4 69°; C7-C8-C9-C10 -101°; C8-C9-C10-C11 61°", "energy_above_the_lowest_kcal_per_mol": 0.47}
{"conformer": "3", "shape": "C1-C2-C3-C4 -90°; C7-C8-C9-C10 -96°; C8-C9-C10-C11 -177°", "energy_above_the_lowest_kcal_per_mol": 0.53}
{"conformer": "4", "shape": "C1-C2-C3-C4 -96°; C7-C8-C9-C10 -72°; C8-C9-C10-C11 -70°", "energy_above_the_lowest_kcal_per_mol": 0.67}
{"conformer": "5", "shape": "C1-C2-C3-C4 90°; C7-C8-C9-C10 85°; C8-C9-C10-C11 -61°", "energy_above_the_lowest_kcal_per_mol": 0.98}